Conformers, calculated (gas phase, atoms numbered as in the SMILES, hydrogens last, ±0.004 eV)

CSc1cccc(NCN(C)C)c1

conformer	shape	energy above the lowest (eV)
1	C1-S2-C3-C4 -3°; C6-C7-N8-C9 26°; C7-N8-C9-N10 -84°; N8-C9-N10-C11 175°	0.000
2	C1-S2-C3-C4 72°; C6-C7-N8-C9 158°; C7-N8-C9-N10 83°; N8-C9-N10-C11 65°	0.038
3	C1-S2-C3-C4 -129°; C6-C7-N8-C9 172°; C7-N8-C9-N10 -61°; N8-C9-N10-C11 176°	0.042
4	C1-S2-C3-C4 64°; C6-C7-N8-C9 169°; C7-N8-C9-N10 -61°; N8-C9-N10-C11 -63°	0.058
5	C1-S2-C3-C4 -120°; C6-C7-N8-C9 -11°; C7-N8-C9-N10 -61°; N8-C9-N10-C11 -62°	0.062

CSc1cccc(NCN)c1

conformer	shape	energy above the lowest (eV)
1	C1-S2-C3-C4 -3°; C6-C7-N8-C9 159°; C7-N8-C9-N10 -61°; N8-C9-N10-H21 58°	0.000
2	C1-S2-C3-C4 -58°; C6-C7-N8-C9 -24°; C7-N8-C9-N10 -61°; N8-C9-N10-H21 58°	0.046
3	C1-S2-C3-C4 -121°; C6-C7-N8-C9 -25°; C7-N8-C9-N10 -61°; N8-C9-N10-H21 58°	0.054
4	C1-S2-C3-C4 55°; C6-C7-N8-C9 13°; C7-N8-C9-N10 -85°; N8-C9-N10-H21 62°	0.080
5	C1-S2-C3-C4 -125°; C6-C7-N8-C9 -168°; C7-N8-C9-N10 -85°; N8-C9-N10-H21 -56°	0.083